Calculated reaction enthalpies from bond strengths (gas phase, 298.15 K, bond dissociation enthalpies in kJ/mol, from a machine-learned potential, ±2 kJ/mol)

C=CCC(=O)C=CCNC(C)=O + Cl → CC(=O)Cl + C=CCC(=O)C=CCN; broken C-N in C=CCC(=O)C=CCNC(C)=O 402.8, Cl-H in Cl 431.1; formed C-Cl in CC(=O)Cl 352.4, N-H in C=CCC(=O)C=CCN 419.4; ΔH 833.9 - 771.8 = 62.1 kJ/mol

C=CCC(=O)C=CCOC + Cl → CCl + C=CCC(=O)C=CCO; broken C-O in C=CCC(=O)C=CCOC 353.5, Cl-H in Cl 431.1; formed C-Cl in CCl 349.7, O-H in C=CCC(=O)C=CCO 439.8; ΔH 784.6 - 789.5 = -4.9 kJ/mol

C=CCC=CC(=O)CC(=O)OC + OO → C=CO + COC(=O)CC(=O)C=CCO; broken C-C in C=CCC=CC(=O)CC(=O)OC 350.8, O-O in OO 209.5; formed C-O in C=CO 458.8, C-O in COC(=O)CC(=O)C=CCO 320.2; ΔH 560.3 - 779.0 = -218.7 kJ/mol

C=CCC=CC(=O)CC(C)(C)C + S → CC(C)(C)CC(=O)C=CS + C=CC; broken C-C in C=CCC=CC(=O)CC(C)(C)C 360.9, S-H in S 380.5; formed C-S in CC(C)(C)CC(=O)C=CS 375.6, C-H in C=CC 365.6; ΔH 741.4 - 741.2 = 0.2 kJ/mol